# Tautomeric equilibria (computed, gas phase, 298.15 K, from a machine-learned potential, ±1.9 kJ/mol)

tautomer A	tautomer B	ΔH (A to B) (kJ/mol)	ΔG (A to B) (kJ/mol)	B at equilibrium (%)
CCc1nc(C(C)C)c[nH]1	CC=C1NC=C(C(C)C)N1	114	112	<1
CCc1nc(C(C)C)c[nH]1	CCc1ncc(C(C)C)[nH]1	5	4	15